## Calculated enthalpies of homolysis (gas phase, 298.15 K, ±0.5 kcal/mol)

### C=C(C)CC(OC)OC

bond,radicals formed,enthalpy of homolysis (kcal/mol)
C-C,[CH2]C(=C)C + CO[CH]OC,75.6
C-O,C=C(C)CC([O])OC + [CH3],82.8
C-O,C=C(C)C[CH]OC + C[O],88.8
C-H,[CH2]C(=C)CC(OC)OC + [H],88.8
C-H,C=C(C)[CH]C(OC)OC + [H],89.9
C-H,C=C(C)C[C](OC)OC + [H],95.7
C-H,[CH2]OC(CC(=C)C)OC + [H],96.9
C-C,C=[C]CC(OC)OC + [CH3],99.2
C-C,C=[C]C + [CH2]C(OC)OC,99.5
C-H,[CH]=C(C)CC(OC)OC + [H],112.3

### COC(=O)c1cc(Cc2ccccc2)n[nH]1

bond,radicals formed,enthalpy of homolysis (kcal/mol)
C-H,COC(=O)c1cc([CH]c2ccccc2)n[nH]1 + [H],83.5
C-O,[CH3] + [O]C(=O)c1cc(Cc2ccccc2)n[nH]1,90.2
C-C,[CH2]c1cc(C(=O)OC)[nH]n1 + [c]1ccccc1,93.2
C-C,COC(=O)c1c[c]n[nH]1 + [CH2]c1ccccc1,97.4
C-H,[CH2]OC(=O)c1cc(Cc2ccccc2)n[nH]1 + [H],99.5
C-O,C[O] + O=[C]c1cc(Cc2ccccc2)n[nH]1,101.8
N-H,COC(=O)C1=CC(Cc2ccccc2)=N[N]1 + [H],109.6
C-H,COC(=O)c1cc(Cc2c[c]ccc2)n[nH]1 + [H],112.5
C-H,COC(=O)c1cc(Cc2[c]cccc2)n[nH]1 + [H],112.6
C-H,COC(=O)c1cc(Cc2cc[c]cc2)n[nH]1 + [H],112.9
C-C,CO[C]=O + [c]1cc(Cc2ccccc2)n[nH]1,115.0
C-H,COC(=O)c1[c]c(Cc2ccccc2)n[nH]1 + [H],121.4

### C#CCC=NCC(N)=O

bond,radicals formed,enthalpy of homolysis (kcal/mol)
C-N,C#CCC=[N] + [CH2]C(N)=O,74.1
C-C,C#CCC=N[CH2] + N[C]=O,77.3
C-C,C#C[CH2] + [CH]=NCC(N)=O,79.4
C-H,C#C[CH]C=NCC(N)=O + [H],80.6
C-H,C#CCC=N[CH]C(N)=O + [H],84.2
C-H,C#CC[C]=NCC(N)=O + [H],98.7
C-N,C#CCC=NC[C]=O + [NH2],102.0
C-C,[C]#C + [CH2]C=NCC(N)=O,112.5
N-H,C#CCC=NCC([NH])=O + [H],116.1
C-H,[C]#CCC=NCC(N)=O + [H],133.7

### CC(C)c1cc(N(C)C)n[nH]1

bond,radicals formed,enthalpy of homolysis (kcal/mol)
C-N,C[N]c1cc(C(C)C)[nH]n1 + [CH3],70.9
C-C,[CH3] + C[CH]c1cc(N(C)C)n[nH]1,76.2
C-H,C[C](C)c1cc(N(C)C)n[nH]1 + [H],85.4
N-H,CC(C)C1=CC(N(C)C)=N[N]1 + [H],87.9
C-H,[CH2]N(C)c1cc(C(C)C)[nH]n1 + [H],91.3
C-N,CC(C)c1c[c]n[nH]1 + C[N]C,101.1
C-H,[CH2]C(C)c1cc(N(C)C)n[nH]1 + [H],101.6
C-C,C[CH]C + CN(C)c1c[c][nH]n1,108.1
C-H,CC(C)c1[c]c(N(C)C)n[nH]1 + [H],119.6